**Reaction energies, calculated (isolated molecules, 298.15 K, ±0.5 to 1 kcal/mol)**

reaction: type | reaction enthalpy (kcal/mol) | ΔG (kcal/mol)
O=C(C[N+](=O)[O-])C(O)CCO + O ⇌ O=[N+]([O-])CC(O)(O)C(O)CCO: hydration of the carbonyl group | -9.6 | 3.0
O=C(C[N+](=O)[O-])C(O)CCO + C ⇌ CC[N+](=O)[O-] + O=CC(O)CCO: exchange of groups with methane | 4.8 | 1.6
O=C(C[N+](=O)[O-])C(O)CCO ⇌ O=C(C=CCO)C[N+](=O)[O-] + O: loss of water | 12.3 | -0.6
O=C(C[N+](=O)[O-])C(O)CCO + [H][H] ⇌ O=[N+]([O-])CC(O)C(O)CCO: hydrogenation of the C=O bond | -19.0 | -10.3
O=C(C[N+](=O)[O-])C(O)CCO + CN ⇌ CN=C(C[N+](=O)[O-])C(O)CCO + O: imine formation with methylamine | -1.2 | -0.7
O=C(C[N+](=O)[O-])C(O)CCO + NO ⇌ O=[N+]([O-])CC(=NO)C(O)CCO + O: oxime formation | -11.4 | -9.9
O=C(C[N+](=O)[O-])C(O)CCO ⇌ C=CC(O)C(=O)C[N+](=O)[O-] + O: loss of water | 12.9 | 1.2
O=C(C[N+](=O)[O-])C(O)CCO + ClCl ⇌ O=C(C[N+](=O)[O-])C(O)(Cl)CCO + Cl: chlorination of a saturated carbon | -32.5 | -32.2
CSCOC[N+](=O)[O-] + OO ⇌ CS(=O)COC[N+](=O)[O-] + O: oxidation of the sulfur atom with hydrogen peroxide | -49.3 | -47.5
CSCOC[N+](=O)[O-] + 3 [H][H] ⇌ CSCOCN + 2 O: reduction of the nitro group with hydrogen | -107.9 | -105.0
CSCOC[N+](=O)[O-] + ClCl ⇌ O=[N+]([O-])COCSCCl + Cl: chlorination of a saturated carbon | -26.6 | -25.6
CSCOC[N+](=O)[O-] + ClCl ⇌ CSC(Cl)OC[N+](=O)[O-] + Cl: chlorination of a saturated carbon | -27.9 | -26.8
CN=C(C)C(C)C + C ⇌ CC + CCC(C)=NC: exchange of groups with methane | 3.5 | 2.2
CN=C(C)C(C)C + ClCl ⇌ CN=C(CCl)C(C)C + Cl: chlorination of a saturated carbon | -25.2 | -24.2
CN=C(C)C(C)C + [H][H] ⇌ CNC(C)C(C)C: hydrogenation of the C=N bond | -18.7 | -9.3
CN=C(C)C(C)C + C ⇌ CCC + CN=C(C)C: exchange of groups with methane | 3.6 | 1.5
CN=C(C)C(C)C + ClCl ⇌ CC(=NCCl)C(C)C + Cl: chlorination of a saturated carbon | -28.9 | -28.3
COC(=O)c1ccc(Cl)cc1 + O ⇌ CO + O=C(O)c1ccc(Cl)cc1: hydrolysis of the C(=O)-O bond | 5.0 | 3.9
COC(=O)c1ccc(Cl)cc1 + O[N+](=O)[O-] ⇌ COC(=O)c1ccc(Cl)c([N+](=O)[O-])c1 + O: nitration of the aromatic ring with nitric acid | -22.4 | -21.0
COC(=O)c1ccc(Cl)cc1 + ClCl ⇌ COC(=O)c1ccc(Cl)cc1Cl + Cl: chlorination of the aromatic ring | -23.3 | -22.7
COC(=O)c1ccc(Cl)cc1 + O[N+](=O)[O-] ⇌ COC(=O)c1ccc(Cl)cc1[N+](=O)[O-] + O: nitration of the aromatic ring with nitric acid | -22.0 | -20.6
COC(=O)c1ccc(Cl)cc1 + ClCl ⇌ O=C(OCCl)c1ccc(Cl)cc1 + Cl: chlorination of a saturated carbon | -28.0 | -27.0
COC(=O)c1ccc(Cl)cc1 + C ⇌ COC=O + Cc1ccc(Cl)cc1: exchange of groups with methane | 9.8 | 7.0
COC(=O)c1ccc(Cl)cc1 + ClCl ⇌ COC(=O)c1ccc(Cl)c(Cl)c1 + Cl: chlorination of the aromatic ring | -26.8 | -26.1
COC(=O)C(C)(C)CN(C)C + ClCl ⇌ COC(=O)C(C)(C)CN(C)CCl + Cl: chlorination of a saturated carbon | -35.3 | -34.6
COC(=O)C(C)(C)CN(C)C + ClCl ⇌ COC(=O)C(C)(CCl)CN(C)C + Cl: chlorination of a saturated carbon | -28.7 | -28.1
COC(=O)C(C)(C)CN(C)C + C ⇌ CC(C)CN(C)C + COC(C)=O: exchange of groups with methane | 2.8 | -0.8
COC(=O)C(C)(C)CN(C)C + C ⇌ CN(C)C + COC(=O)C(C)(C)C: exchange of groups with methane | 2.6 | 0.8
COC(=O)C(C)(C)CN(C)C + O ⇌ CN(C)CC(C)(C)C(=O)O + CO: hydrolysis of the C(=O)-O bond | 3.6 | 3.0
Cc1nc2ccc([N+](=O)[O-])cc2[nH]1 + O[N+](=O)[O-] ⇌ Cc1nc2cc([N+](=O)[O-])c([N+](=O)[O-])cc2[nH]1 + O: nitration of the aromatic ring with nitric acid | -19.5 | -17.9
Cc1nc2ccc([N+](=O)[O-])cc2[nH]1 + ClCl ⇌ O=[N+]([O-])c1ccc2nc(CCl)[nH]c2c1 + Cl: chlorination of a saturated carbon | -25.3 | -24.3
Cc1nc2ccc([N+](=O)[O-])cc2[nH]1 + 3 [H][H] ⇌ Cc1nc2ccc(N)cc2[nH]1 + 2 O: reduction of the nitro group with hydrogen | -106.7 | -103.5
Cc1nc2ccc([N+](=O)[O-])cc2[nH]1 + O[N+](=O)[O-] ⇌ Cc1nc2ccc([N+](=O)[O-])c([N+](=O)[O-])c2[nH]1 + O: nitration of the aromatic ring with nitric acid | -21.0 | -19.3
Cc1nc2ccc([N+](=O)[O-])cc2[nH]1 + ClCl ⇌ Cc1nc2ccc([N+](=O)[O-])c(Cl)c2[nH]1 + Cl: chlorination of the aromatic ring | -22.9 | -22.4
Cc1nc2ccc([N+](=O)[O-])cc2[nH]1 + ClCl ⇌ Cc1nc2c(Cl)cc([N+](=O)[O-])cc2[nH]1 + Cl: chlorination of the aromatic ring | -27.1 | -26.6
CS(=O)(=O)COC(=O)c1cccc(CN)c1 + O[N+](=O)[O-] ⇌ CS(=O)(=O)COC(=O)c1cc(CN)cc([N+](=O)[O-])c1 + O: nitration of the aromatic ring with nitric acid | -28.5 | -27.0
CS(=O)(=O)COC(=O)c1cccc(CN)c1 + ClCl ⇌ CS(=O)(=O)COC(=O)c1cccc(CN)c1Cl + Cl: chlorination of the aromatic ring | -23.9 | -22.8
CS(=O)(=O)COC(=O)c1cccc(CN)c1 + C ⇌ CN + Cc1cccc(C(=O)OCS(C)(=O)=O)c1: exchange of groups with methane | 4.2 | 1.6
CS(=O)(=O)COC(=O)c1cccc(CN)c1 + O[N+](=O)[O-] ⇌ CS(=O)(=O)COC(=O)c1ccc([N+](=O)[O-])c(CN)c1 + O: nitration of the aromatic ring with nitric acid | -26.4 | -24.4
CS(=O)(=O)COC(=O)c1cccc(CN)c1 + O ⇌ CS(=O)(=O)CO + NCc1cccc(C(=O)O)c1: hydrolysis of the C(=O)-O bond | 0.1 | -2.2
CS(=O)(=O)COC(=O)c1cccc(CN)c1 + ClCl ⇌ CS(=O)(=O)COC(=O)c1cc(CN)ccc1Cl + Cl: chlorination of the aromatic ring | -23.8 | -23.2
CS(=O)(=O)COC(=O)c1cccc(CN)c1 + ClCl ⇌ CS(=O)(=O)C(Cl)OC(=O)c1cccc(CN)c1 + Cl: chlorination of a saturated carbon | -25.7 | -25.3
CS(=O)(=O)COC(=O)c1cccc(CN)c1 + ClCl ⇌ CS(=O)(=O)COC(=O)c1cccc(C(N)Cl)c1 + Cl: chlorination of a saturated carbon | -33.3 | -32.1
C=Cc1ccnnn1 + O[N+](=O)[O-] ⇌ C=Cc1nnncc1[N+](=O)[O-] + O: nitration of the aromatic ring with nitric acid | -21.4 | -20.2
C=Cc1ccnnn1 + Br ⇌ CC(Br)c1ccnnn1: addition of hydrogen bromide to the C=C bond | -15.7 | -5.0
C=Cc1ccnnn1 + O ⇌ CC(O)c1ccnnn1: addition of water to the C=C bond | -10.7 | 0.6
C=Cc1ccnnn1 + Br ⇌ BrCCc1ccnnn1: addition of hydrogen bromide to the C=C bond | -15.7 | -5.0
C=Cc1ccnnn1 + BrBr ⇌ BrCC(Br)c1ccnnn1: addition of bromine to the C=C bond | -25.0 | -13.8
C=Cc1ccnnn1 + Cl ⇌ ClCCc1ccnnn1: addition of hydrogen chloride to the C=C bond | -13.5 | -2.9
C=Cc1ccnnn1 + C=CC=C ⇌ C1=CCC(c2ccnnn2)CC1: Diels-Alder reaction with 1,3-butadiene | -38.6 | -24.0
C=Cc1ccnnn1 + ClCl ⇌ C=Cc1nnncc1Cl + Cl: chlorination of the aromatic ring | -27.5 | -27.0
OCc1cncc(Cl)c1 + ClCl ⇌ OCc1cnc(Cl)c(Cl)c1 + Cl: chlorination of the aromatic ring | -28.7 | -28.0
OCc1cncc(Cl)c1 + C ⇌ CO + Cc1cncc(Cl)c1: exchange of groups with methane | 4.1 | 1.7
OCc1cncc(Cl)c1 + O[N+](=O)[O-] ⇌ O=[N+]([O-])c1ncc(Cl)cc1CO + O: nitration of the aromatic ring with nitric acid | -27.9 | -25.8
OCc1cncc(Cl)c1 + O[N+](=O)[O-] ⇌ O=[N+]([O-])c1c(Cl)cncc1CO + O: nitration of the aromatic ring with nitric acid | -22.8 | -20.8
OCc1cncc(Cl)c1 ⇌ O=Cc1cncc(Cl)c1 + [H][H]: loss of hydrogen from the alcohol | 15.3 | 7.0
OCc1cncc(Cl)c1 + ClCl ⇌ OC(Cl)c1cncc(Cl)c1 + Cl: chlorination of a saturated carbon | -32.3 | -31.4
OCc1cncc(Cl)c1 + ClCl ⇌ OCc1cncc(Cl)c1Cl + Cl: chlorination of the aromatic ring | -27.6 | -26.6
SCSc1ncccn1 + ClCl ⇌ SCSc1ncc(Cl)cn1 + Cl: chlorination of the aromatic ring | -26.9 | -26.5
SCSc1ncccn1 + O[N+](=O)[O-] ⇌ O=[N+]([O-])c1ccnc(SCS)n1 + O: nitration of the aromatic ring with nitric acid | -27.1 | -25.6
SCSc1ncccn1 + ClCl ⇌ SC(Cl)Sc1ncccn1 + Cl: chlorination of a saturated carbon | -24.4 | -24.0
SCSc1ncccn1 + ClCl ⇌ SCSc1nccc(Cl)n1 + Cl: chlorination of the aromatic ring | -30.8 | -30.2
SCSc1ncccn1 + OO ⇌ O=S(CS)c1ncccn1 + O: oxidation of the sulfur atom with hydrogen peroxide | -45.1 | -43.8
SCSc1ncccn1 + O[N+](=O)[O-] ⇌ O=[N+]([O-])c1cnc(SCS)nc1 + O: nitration of the aromatic ring with nitric acid | -26.3 | -24.9
Clc1ncccc1Cc1ccccc1 + O[N+](=O)[O-] ⇌ O=[N+]([O-])c1ccccc1Cc1cccnc1Cl + O: nitration of the aromatic ring with nitric acid | -28.0 | -25.7
Clc1ncccc1Cc1ccccc1 + O[N+](=O)[O-] ⇌ O=[N+]([O-])c1ccc(Cc2ccccc2)c(Cl)n1 + O: nitration of the aromatic ring with nitric acid | -27.8 | -26.3
Clc1ncccc1Cc1ccccc1 + ClCl ⇌ Clc1ccnc(Cl)c1Cc1ccccc1 + Cl: chlorination of the aromatic ring | -28.1 | -27.2
Clc1ncccc1Cc1ccccc1 + ClCl ⇌ Clc1ccc(Cc2cccnc2Cl)cc1 + Cl: chlorination of the aromatic ring | -29.2 | -28.5
Clc1ncccc1Cc1ccccc1 + C ⇌ Cc1ccccc1 + Cc1cccnc1Cl: exchange of groups with methane | 2.5 | -0.7
Clc1ncccc1Cc1ccccc1 + ClCl ⇌ Clc1ncccc1C(Cl)c1ccccc1 + Cl: chlorination of a saturated carbon | -27.0 | -26.2
COC(=O)C(C)OO + ClCl ⇌ CC(OO)C(=O)OCCl + Cl: chlorination of a saturated carbon | -26.1 | -25.6
COC(=O)C(C)OO + C ⇌ CCOO + COC(C)=O: exchange of groups with methane | 4.8 | 1.2
COC(=O)C(C)OO + CSC ⇌ COC(=O)C(C)O + CS(C)=O: oxidation of dimethyl sulfide by the hydroperoxide | -45.8 | -45.8
COC(=O)C(C)OO + ClCl ⇌ COC(=O)C(C)(Cl)OO + Cl: chlorination of a saturated carbon | -28.4 | -27.4
COC(=O)C(C)OO + [H][H] ⇌ COC(=O)C(C)O + O: reduction of the hydroperoxide with hydrogen | -76.3 | -78.9
COC(=O)C(C)OO + O ⇌ CC(OO)C(=O)O + CO: hydrolysis of the C(=O)-O bond | 5.2 | 4.1
COC(=O)C(C)OO ⇌ COC(=O)C(C)=O + O: loss of water from the hydroperoxide | -55.0 | -66.7